## Enthalpies of homolysis, computed (gas phase, 298.15 K, ±0.02 eV)

### CC(C)CC(=O)C=[N+]=[N-]

bond,radicals formed,enthalpy of homolysis (eV)
C-C,isopropyl radical (C[CH]C) + [CH2]C(=O)C=[N+]=[N-],3.587
C-C,[CH2]C(C)C + [N-]=[N+]=C[C]=O,3.624
C-C,methyl radical ([CH3]) + C[CH]CC(=O)C=[N+]=[N-],3.811
C-C,CC(C)C[C]=O + [CH]=[N+]=[N-],3.830
C-H,CC(C)[CH]C(=O)C=[N+]=[N-] + hydrogen atom ([H]),3.992
C-H,C[C](C)CC(=O)C=[N+]=[N-] + hydrogen atom ([H]),4.194
C-H,[CH2]C(C)CC(=O)C=[N+]=[N-] + hydrogen atom ([H]),4.418
C-H,CC(C)CC(=O)[C]=[N+]=[N-] + hydrogen atom ([H]),4.541

### CCC(=O)C=[N+]=[N-]

bond,radicals formed,enthalpy of homolysis (eV)
C-C,ethyl radical ([CH2]C) + [N-]=[N+]=C[C]=O,3.618
C-C,methyl radical ([CH3]) + [CH2]C(=O)C=[N+]=[N-],3.688
C-C,CC[C]=O + [CH]=[N+]=[N-],3.847
C-H,C[CH]C(=O)C=[N+]=[N-] + hydrogen atom ([H]),3.977
C-H,[CH2]CC(=O)C=[N+]=[N-] + hydrogen atom ([H]),4.408
C-H,CCC(=O)[C]=[N+]=[N-] + hydrogen atom ([H]),4.557